# Enthalpies of homolysis, computed (gas phase, 298.15 K, some bonds left out, ±2 kJ/mol)

## CSCN=CCS

bond,radicals formed,enthalpy of homolysis (kJ/mol)
C-S,[CH3] + [S]CN=CCS,311.8
C-S,C[S] + [CH2]N=CCS,255.6
C-N,[CH2]SC + [N]=CCS,286.6
C-C,[CH]=NCSC + [CH2]S,355.9
C-S,[CH2]C=NCSC + [SH],265.9
C-H,[CH2]SCN=CCS + [H],395.8
C-H,CS[CH]N=CCS + [H],336.8
C-H,CSCN=[C]CS + [H],414.7
C-H,CSCN=C[CH]S + [H],351.6
S-H,CSCN=CC[S] + [H],367.5

## CC(=O)c1cc2cccc(C=O)c2[nH]1

bond,radicals formed,enthalpy of homolysis (kJ/mol)
C-C,[CH3] + O=[C]c1cc2cccc(C=O)c2[nH]1,366.2
C-C,C[C]=O + O=Cc1cccc2c[c][nH]c12,449.2
C-C,CC(=O)c1cc2ccc[c]c2[nH]1 + [CH]=O,434.9
C-H,[CH2]C(=O)c1cc2cccc(C=O)c2[nH]1 + [H],402.4
C-H,CC(=O)c1[c]c2cccc(C=O)c2[nH]1 + [H],501.6
C-H,CC(=O)c1cc2[c]ccc(C=O)c2[nH]1 + [H],473.5
C-H,CC(=O)c1cc2c[c]cc(C=O)c2[nH]1 + [H],475.3
C-H,CC(=O)c1cc2cc[c]c(C=O)c2[nH]1 + [H],475.7
C-H,CC(=O)c1cc2cccc([C]=O)c2[nH]1 + [H],385.3
N-H,CC(=O)C1=Cc2cccc(C=O)c2[N]1 + [H],416.8

## CC(CCCl)c1ccccc1

bond,radicals formed,enthalpy of homolysis (kJ/mol)
C-C,[CH3] + ClCC[CH]c1ccccc1,329.6
C-C,C[CH]c1ccccc1 + [CH2]CCl,323.3
C-C,[CH2]C(C)c1ccccc1 + [CH2]Cl,376.3
C-Cl,[CH2]CC(C)c1ccccc1 + [Cl],359.4
C-C,C[CH]CCCl + [c]1ccccc1,428.0
C-H,[CH2]C(CCCl)c1ccccc1 + [H],424.8
C-H,C[C](CCCl)c1ccccc1 + [H],367.8
C-H,CC([CH]CCl)c1ccccc1 + [H],412.8
C-H,CC(C[CH]Cl)c1ccccc1 + [H],409.8
C-H,CC(CCCl)c1[c]cccc1 + [H],472.3
C-H,CC(CCCl)c1c[c]ccc1 + [H],470.4
C-H,CC(CCCl)c1cc[c]cc1 + [H],472.4

## CN(C)C1CC(Cc2ccccc2)C(=O)O1

bond,radicals formed,enthalpy of homolysis (kJ/mol)
C-N,[CH3] + C[N]C1CC(Cc2ccccc2)C(=O)O1,341.5
C-N,C[N]C + O=C1O[CH]CC1Cc1ccccc1,353.0
C-C,CN(C)C1C[CH]C(=O)O1 + [CH2]c1ccccc1,308.7
C-C,[CH2]C1CC(N(C)C)OC1=O + [c]1ccccc1,440.5
C-H,[CH2]N(C)C1CC(Cc2ccccc2)C(=O)O1 + [H],396.2
C-H,CN(C)[C]1CC(Cc2ccccc2)C(=O)O1 + [H],398.4
C-H,CN(C)C1[CH]C(Cc2ccccc2)C(=O)O1 + [H],410.0
C-H,CN(C)C1C[C](Cc2ccccc2)C(=O)O1 + [H],378.1
C-H,CN(C)C1CC([CH]c2ccccc2)C(=O)O1 + [H],378.4
C-H,CN(C)C1CC(Cc2[c]cccc2)C(=O)O1 + [H],469.4
C-H,CN(C)C1CC(Cc2c[c]ccc2)C(=O)O1 + [H],470.8
C-H,CN(C)C1CC(Cc2cc[c]cc2)C(=O)O1 + [H],472.2

## COc1ccc(C(=O)CC(=O)O)cc1

bond,radicals formed,enthalpy of homolysis (kJ/mol)
C-O,[CH3] + [O]c1ccc(C(=O)CC(=O)O)cc1,284.8
C-O,C[O] + O=C(O)CC(=O)c1cc[c]cc1,434.7
C-C,COc1cc[c]cc1 + O=[C]CC(=O)O,427.9
C-C,COc1ccc([C]=O)cc1 + [CH2]C(=O)O,330.5
C-C,[CH2]C(=O)c1ccc(OC)cc1 + O=[C]O,361.7
C-O,COc1ccc(C(=O)C[C]=O)cc1 + [OH],460.6
C-H,[CH2]Oc1ccc(C(=O)CC(=O)O)cc1 + [H],412.2
C-H,COc1[c]cc(C(=O)CC(=O)O)cc1 + [H],472.4
C-H,COc1c[c]c(C(=O)CC(=O)O)cc1 + [H],469.0
C-H,COc1ccc(C(=O)[CH]C(=O)O)cc1 + [H],382.3
O-H,COc1ccc(C(=O)CC([O])=O)cc1 + [H],464.3

## NC1CCNc2ccccc2O1

bond,radicals formed,enthalpy of homolysis (kJ/mol)
C-N,[NH2] + [CH]1CCNc2ccccc2O1,387.0
N-H,[NH]C1CCNc2ccccc2O1 + [H],432.3
C-H,N[C]1CCNc2ccccc2O1 + [H],402.1
C-H,NC1[CH]CNc2ccccc2O1 + [H],422.2
C-H,NC1C[CH]Nc2ccccc2O1 + [H],386.0
N-H,NC1CC[N]c2ccccc2O1 + [H],366.8
C-H,NC1CCNc2[c]cccc2O1 + [H],471.3
C-H,NC1CCNc2c[c]ccc2O1 + [H],473.5
C-H,NC1CCNc2cc[c]cc2O1 + [H],474.5
C-H,NC1CCNc2ccc[c]c2O1 + [H],478.0

## CCC(Oc1nnn[nH]1)c1c(NCC(=O)O)nc2ncoc2c1Cl

bond,radicals formed,enthalpy of homolysis (kJ/mol)
C-C,[CH3] + [CH2]C(Oc1nnn[nH]1)c1c(NCC(=O)O)nc2ncoc2c1Cl,381.7
C-C,[CH2]C + O=C(O)CNc1nc2ncoc2c(Cl)c1[CH]Oc1nnn[nH]1,338.8
C-O,CC[CH]c1c(NCC(=O)O)nc2ncoc2c1Cl + [O]c1nnn[nH]1,269.8
C-O,CCC([O])c1c(NCC(=O)O)nc2ncoc2c1Cl + [c]1nnn[nH]1,487.2
C-C,CC[CH]Oc1nnn[nH]1 + O=C(O)CNc1[c]c(Cl)c2ocnc2n1,456.3
C-N,CCC(Oc1nnn[nH]1)c1[c]nc2ncoc2c1Cl + [NH]CC(=O)O,448.6
C-N,CCC(Oc1nnn[nH]1)c1c([NH])nc2ncoc2c1Cl + [CH2]C(=O)O,332.6
C-C,[CH2]Nc1nc2ncoc2c(Cl)c1C(CC)Oc1nnn[nH]1 + O=[C]O,375.5
C-O,CCC(Oc1nnn[nH]1)c1c(NC[C]=O)nc2ncoc2c1Cl + [OH],469.0
C-Cl,CCC(Oc1nnn[nH]1)c1[c]c2ocnc2nc1NCC(=O)O + [Cl],401.2
C-H,[CH2]CC(Oc1nnn[nH]1)c1c(NCC(=O)O)nc2ncoc2c1Cl + [H],427.2
C-H,C[CH]C(Oc1nnn[nH]1)c1c(NCC(=O)O)nc2ncoc2c1Cl + [H],413.9
C-H,CC[C](Oc1nnn[nH]1)c1c(NCC(=O)O)nc2ncoc2c1Cl + [H],395.9
N-H,CCC(OC1=NN=N[N]1)c1c(NCC(=O)O)nc2ncoc2c1Cl + [H],441.6
N-H,CCC(Oc1nnn[nH]1)c1c([N]CC(=O)O)nc2ncoc2c1Cl + [H],401.2
C-H,CCC(Oc1nnn[nH]1)c1c(N[CH]C(=O)O)nc2ncoc2c1Cl + [H],348.3
C-H,CCC(Oc1nnn[nH]1)c1c(NCC(=O)O)nc2n[c]oc2c1Cl + [H],497.3